Electron affinities of radicals (computed, isolated molecules, 298.15 K, ±2 kJ/mol)

radical,anion,electron affinity (kJ/mol)
O=C([CH]S)OCOc1ccccc1,O=C([CH-]S)OCOc1ccccc1,195.6
O=C(C[S])OCOc1ccccc1,O=C(C[S-])OCOc1ccccc1,263.1